**Calculated heats of reaction (isolated molecules, 298.15 K, from a machine-learned potential, ±0.03 eV)**

{"reaction": "NC(CC(=O)OCCl)C(=O)NCC(=O)O + hydrogen chloride (Cl) → COC(=O)CC(N)C(=O)NCC(=O)O + chlorine (ClCl)", "type": "reverse of the chlorination of a saturated carbon", "heat_of_reaction_ev": 1.060, "delta_g_ev": 0.959}
{"reaction": "COC(=O)CC(N)C(=O)NC(Cl)C(=O)O + hydrogen chloride (Cl) → COC(=O)CC(N)C(=O)NCC(=O)O + chlorine (ClCl)", "type": "reverse of the chlorination of a saturated carbon", "heat_of_reaction_ev": 1.133, "delta_g_ev": 1.077}
{"reaction": "COC(=O)CNC(=O)C(N)CC(=O)OC + water (O) → COC(=O)CC(N)C(=O)NCC(=O)O + methanol (CO)", "type": "reverse of the esterification with methanol", "heat_of_reaction_ev": 0.203, "delta_g_ev": 0.102}
{"reaction": "CNC(=O)C(N)CC(=O)OC + carbon dioxide (O=C=O) → COC(=O)CC(N)C(=O)NCC(=O)O", "type": "reverse of the loss of carbon dioxide", "heat_of_reaction_ev": 0.287, "delta_g_ev": 0.764}
{"reaction": "C#Cc1c(OC(C)=O)ccc(Br)c1[N+](=O)[O-] + water (O) → C#Cc1cc(Br)ccc1OC(C)=O + nitric acid (O[N+](=O)[O-])", "type": "reverse of the nitration of the aromatic ring with nitric acid", "heat_of_reaction_ev": 0.894, "delta_g_ev": 0.842}
{"reaction": "C#Cc1cc(Br)ccc1OC(=O)CCl + hydrogen chloride (Cl) → C#Cc1cc(Br)ccc1OC(C)=O + chlorine (ClCl)", "type": "reverse of the chlorination of a saturated carbon", "heat_of_reaction_ev": 0.979, "delta_g_ev": 0.931}
{"reaction": "C#Cc1cc(Br)ccc1O + acetic acid (CC(=O)O) → C#Cc1cc(Br)ccc1OC(C)=O + water (O)", "type": "reverse of the hydrolysis of the C(=O)-O bond", "heat_of_reaction_ev": 0.210, "delta_g_ev": 0.259}
{"reaction": "C#Cc1cc(Br)cc(Cl)c1OC(C)=O + hydrogen chloride (Cl) → C#Cc1cc(Br)ccc1OC(C)=O + chlorine (ClCl)", "type": "reverse of the chlorination of the aromatic ring", "heat_of_reaction_ev": 1.176, "delta_g_ev": 1.150}
{"reaction": "OCc1nnncc1Cl + hydrogen chloride (Cl) → OCc1ccnnn1 + chlorine (ClCl)", "type": "reverse of the chlorination of the aromatic ring", "heat_of_reaction_ev": 1.211, "delta_g_ev": 1.184}
{"reaction": "O=[N+]([O-])c1cc(CO)nnn1 + water (O) → OCc1ccnnn1 + nitric acid (O[N+](=O)[O-])", "type": "reverse of the nitration of the aromatic ring with nitric acid", "heat_of_reaction_ev": 1.008, "delta_g_ev": 0.960}
{"reaction": "OCc1cc(Cl)nnn1 + hydrogen chloride (Cl) → OCc1ccnnn1 + chlorine (ClCl)", "type": "reverse of the chlorination of the aromatic ring", "heat_of_reaction_ev": 1.246, "delta_g_ev": 1.232}
{"reaction": "OC(Cl)c1ccnnn1 + hydrogen chloride (Cl) → OCc1ccnnn1 + chlorine (ClCl)", "type": "reverse of the chlorination of a saturated carbon", "heat_of_reaction_ev": 1.384, "delta_g_ev": 1.347}
{"reaction": "CC#CC=CC=NC(C)(C)Cl + hydrogen chloride (Cl) → CC#CC=CC=NC(C)C + chlorine (ClCl)", "type": "reverse of the chlorination of a saturated carbon", "heat_of_reaction_ev": 1.494, "delta_g_ev": 1.427}
{"reaction": "CC#CCC(Br)C=NC(C)C → CC#CC=CC=NC(C)C + hydrogen bromide (Br)", "type": "reverse of the addition of hydrogen bromide to the C=C bond", "heat_of_reaction_ev": 0.462, "delta_g_ev": -0.012}
{"reaction": "C=CC=NC(C)C + CC#CC → CC#CC=CC=NC(C)C + methane (C)", "type": "reverse of the exchange of groups with methane", "heat_of_reaction_ev": -0.299, "delta_g_ev": -0.256}
{"reaction": "CC#CC=CC=NC(C)CCl + hydrogen chloride (Cl) → CC#CC=CC=NC(C)C + chlorine (ClCl)", "type": "reverse of the chlorination of a saturated carbon", "heat_of_reaction_ev": 1.242, "delta_g_ev": 1.208}
{"reaction": "ClCOc1cccc2cc[nH]c12 + hydrogen chloride (Cl) → COc1cccc2cc[nH]c12 + chlorine (ClCl)", "type": "reverse of the chlorination of a saturated carbon", "heat_of_reaction_ev": 1.280, "delta_g_ev": 1.258}
{"reaction": "COc1c([N+](=O)[O-])ccc2cc[nH]c12 + water (O) → COc1cccc2cc[nH]c12 + nitric acid (O[N+](=O)[O-])", "type": "reverse of the nitration of the aromatic ring with nitric acid", "heat_of_reaction_ev": 1.077, "delta_g_ev": 1.021}
{"reaction": "COc1cc(Cl)cc2cc[nH]c12 + hydrogen chloride (Cl) → COc1cccc2cc[nH]c12 + chlorine (ClCl)", "type": "reverse of the chlorination of the aromatic ring", "heat_of_reaction_ev": 1.284, "delta_g_ev": 1.265}
{"reaction": "COc1c(Cl)ccc2cc[nH]c12 + hydrogen chloride (Cl) → COc1cccc2cc[nH]c12 + chlorine (ClCl)", "type": "reverse of the chlorination of the aromatic ring", "heat_of_reaction_ev": 1.117, "delta_g_ev": 1.108}
{"reaction": "CS(=O)(=O)NC(O)Cl + hydrogen chloride (Cl) → CS(=O)(=O)NCO + chlorine (ClCl)", "type": "reverse of the chlorination of a saturated carbon", "heat_of_reaction_ev": 1.294, "delta_g_ev": 1.251}
{"reaction": "CS(=O)(=O)NC=O + hydrogen ([H][H]) → CS(=O)(=O)NCO", "type": "reverse of the loss of hydrogen from the alcohol", "heat_of_reaction_ev": -0.501, "delta_g_ev": -0.102}
{"reaction": "O=S(=O)(CCl)NCO + hydrogen chloride (Cl) → CS(=O)(=O)NCO + chlorine (ClCl)", "type": "reverse of the chlorination of a saturated carbon", "heat_of_reaction_ev": 0.985, "delta_g_ev": 0.964}